A distorted molecule, computed positions (bohr) and forces (hartree/bohr, ±0.00018). Atoms in the order of the SMILES, hydrogens last

CN(C)CC(=S)C(F)(F)F

Energy above the relaxed shape: 0.0103 hartree

atom  x (bohr)  y (bohr)  z (bohr)  Fx (hartree/bohr)  Fy (hartree/bohr)  Fz (hartree/bohr)
C1    -2.709    0.745     1.625     -0.0068            -0.0041            0.0073
N2    -0.100    -0.078    1.401     -0.0192            -0.0003            0.0050
C3    1.242     0.294     3.765     0.0011             0.0021             -0.0020
C4    0.973     1.284     -0.647    0.0886             -0.0270            0.0058
C5    0.296     0.333     -3.185    -0.0150            0.0001             -0.0058
S6    -0.819    2.135     -5.367    0.0009             0.0009             -0.0050
C7    0.509     -2.517    -3.607    0.0030             0.0000             0.0008
F8    0.795     -3.103    -6.031    -0.0004            0.0006             0.0006
F9    -1.566    -3.686    -2.778    0.0001             0.0006             -0.0001
F10   2.491     -3.469    -2.369    -0.0001            -0.0004            0.0001
H11   -3.716    0.404     -0.136    0.0003             -0.0001            0.0001
H12   -3.633    -0.336    3.110     -0.0013            0.0004             0.0000
H13   -2.857    2.768     2.087     0.0003             -0.0006            -0.0001
H14   0.275     -0.730    5.262     -0.0004            -0.0002            -0.0008
H15   1.346     2.299     4.310     0.0000             -0.0003            -0.0001
H16   3.154     -0.444    3.602     0.0005             0.0000             -0.0006
H17   3.194     0.838     -0.499    -0.0408            0.0097             -0.0058
H18   0.919     3.301     -0.556    -0.0107            0.0183             0.0006

Bond to hydrogen, length, relaxed length, force on H away from its neighbour:
C1–H11 2.057 2.057 -0.0002
C1–H12 2.056 2.056 0.0004
C1–H13 2.080 2.080 -0.0006
C3–H14 2.055 2.055 -0.0003
C3–H15 2.080 2.080 -0.0003
C3–H16 2.056 2.056 0.0005
C4–H17 2.270 2.065 -0.0422
C4–H18 2.020 2.075 0.0186